Calculated proton affinities (gas phase, 298.15 K, machine-learned potential, ±2 kJ/mol):

CSOC(=O)CC(=O)O

ion formed,atom,proton affinity (kJ/mol)
CSOC(=[OH+])CC(=O)O,O,857
C[SH+]OC(=O)CC(=O)O,S,820

N#COC(=O)CC(=O)O

ion formed,atom,proton affinity (kJ/mol)
N#COC(=O)CC(O)=[OH+],O,770

O=C(O)CC(=O)OF

ion formed,atom,proton affinity (kJ/mol)
O=C(CC(O)=[OH+])OF,O,793

O=C(O)CC(=O)OS

ion formed,atom,proton affinity (kJ/mol)
O=C(O)CC(=[OH+])OS,O,838
O=C(CC(O)=[OH+])OS,O,831
O=C(O)CC(=O)O[SH2+],S,767

C=CC(C(=O)O)C(=O)O

ion formed,atom,proton affinity (kJ/mol)
C=CC(C(=O)O)C(O)=[OH+],O,844

CSC(C(=O)O)C(=O)O

ion formed,atom,proton affinity (kJ/mol)
CSC(C(=O)O)C(O)=[OH+],O,839
C[SH+]C(C(=O)O)C(=O)O,S,817

N#CC(C(=O)O)C(=O)O

ion formed,atom,proton affinity (kJ/mol)
N#CC(C(=O)O)C(O)=[OH+],O,781
[NH+]#CC(C(=O)O)C(=O)O,N,766

NCC(C(=O)O)C(=O)O

ion formed,atom,proton affinity (kJ/mol)
[NH3+]CC(C(=O)O)C(=O)O,N,932